Conformers of CC/N=C\CC(C)=O, calculated (isolated molecules, atoms numbered as in the SMILES, hydrogens last, ±0.1 kcal/mol)

conformer: shape, energy above the lowest (kcal/mol)
- 1: C1-C2-N3-C4 110°; N3-C4-C5-C6 -74°; C4-C5-C6-C7 -59°, 0.00
- 2: C1-C2-N3-C4 100°; N3-C4-C5-C6 108°; C4-C5-C6-C7 -79°, 0.24
- 3: C1-C2-N3-C4 106°; N3-C4-C5-C6 83°; C4-C5-C6-C7 58°, 0.25
- 4: C1-C2-N3-C4 97°; N3-C4-C5-C6 -129°; C4-C5-C6-C7 76°, 0.52
- 5: C1-C2-N3-C4 -171°; N3-C4-C5-C6 84°; C4-C5-C6-C7 52°, 0.55